# Calculated bond strengths (isolated molecules, 298.15 K, from a machine-learned potential, ±2 kJ/mol)

## Sc1ccnc(C2CC2)c1

bond	radicals formed	bond dissociation enthalpy (kJ/mol)
C-S	[SH] (sulfanyl radical) + [c]1ccnc(C2CC2)c1	367.4
C-C	Sc1c[c]ncc1 + [CH]1CC1	464.5
S-H	[S]c1ccnc(C2CC2)c1 + [H] (hydrogen atom)	350.8
C-H	Sc1[c]cnc(C2CC2)c1 + [H] (hydrogen atom)	476.9
C-H	Sc1c[c]nc(C2CC2)c1 + [H] (hydrogen atom)	447.1
C-H	Sc1ccnc([C]2CC2)c1 + [H] (hydrogen atom)	424.9
C-H	Sc1ccnc(C2[CH]C2)c1 + [H] (hydrogen atom)	455.7
C-H	Sc1[c]c(C2CC2)ncc1 + [H] (hydrogen atom)	475.5

## Sc1ccnc(Cc2ccccc2)c1

bond	radicals formed	bond dissociation enthalpy (kJ/mol)
C-S	[SH] (sulfanyl radical) + [c]1ccnc(Cc2ccccc2)c1	367.4
C-C	Sc1c[c]ncc1 + [CH2]c1ccccc1 (benzyl radical)	365.9
C-C	[CH2]c1cc(S)ccn1 + [c]1ccccc1 (phenyl radical)	385.9
S-H	[S]c1ccnc(Cc2ccccc2)c1 + [H] (hydrogen atom)	350.9
C-H	Sc1[c]cnc(Cc2ccccc2)c1 + [H] (hydrogen atom)	475.9
C-H	Sc1c[c]nc(Cc2ccccc2)c1 + [H] (hydrogen atom)	448.4
C-H	Sc1ccnc([CH]c2ccccc2)c1 + [H] (hydrogen atom)	343.3
C-H	Sc1ccnc(Cc2[c]cccc2)c1 + [H] (hydrogen atom)	470.5
C-H	Sc1ccnc(Cc2c[c]ccc2)c1 + [H] (hydrogen atom)	470.6
C-H	Sc1ccnc(Cc2cc[c]cc2)c1 + [H] (hydrogen atom)	471.6
C-H	Sc1[c]c(Cc2ccccc2)ncc1 + [H] (hydrogen atom)	473.6

## Sc1ccncc1

bond	radicals formed	bond dissociation enthalpy (kJ/mol)
C-S	[SH] (sulfanyl radical) + [c]1ccncc1	366.7
S-H	[S]c1ccncc1 + [H] (hydrogen atom)	351.2
C-H	Sc1[c]cncc1 + [H] (hydrogen atom)	474.3
C-H	Sc1c[c]ncc1 + [H] (hydrogen atom)	448.7

## c1cc(C2CC2)cc(C2CC2)n1

bond	radicals formed	bond dissociation enthalpy (kJ/mol)
C-C	[c]1ccnc(C2CC2)c1 + [CH]1CC1	472.1
C-C	[c]1cc(C2CC2)ccn1 + [CH]1CC1	463.5
C-H	[c]1cc(C2CC2)cc(C2CC2)n1 + [H] (hydrogen atom)	447.3
C-H	[c]1cnc(C2CC2)cc1C1CC1 + [H] (hydrogen atom)	473.6
C-H	c1cc([C]2CC2)cc(C2CC2)n1 + [H] (hydrogen atom)	413.6
C-H	[CH]1CC1c1ccnc(C2CC2)c1 + [H] (hydrogen atom)	453.6
C-H	[c]1c(C2CC2)ccnc1C1CC1 + [H] (hydrogen atom)	473.2
C-H	c1cc(C2CC2)cc([C]2CC2)n1 + [H] (hydrogen atom)	424.3
C-H	[CH]1CC1c1cc(C2CC2)ccn1 + [H] (hydrogen atom)	455.3

## c1ccc(Cc2cc(C3CC3)ccn2)cc1

bond	radicals formed	bond dissociation enthalpy (kJ/mol)
C-C	[c]1ccccc1 (phenyl radical) + [CH2]c1cc(C2CC2)ccn1	385.5
C-C	[CH2]c1ccccc1 (benzyl radical) + [c]1cc(C2CC2)ccn1	365.5
C-C	[c]1ccnc(Cc2ccccc2)c1 + [CH]1CC1	472.8
C-H	[c]1ccc(Cc2cc(C3CC3)ccn2)cc1 + [H] (hydrogen atom)	472.1
C-H	[c]1cccc(Cc2cc(C3CC3)ccn2)c1 + [H] (hydrogen atom)	470.4
C-H	[c]1ccccc1Cc1cc(C2CC2)ccn1 + [H] (hydrogen atom)	470.7
C-H	[CH](c1ccccc1)c1cc(C2CC2)ccn1 + [H] (hydrogen atom)	342.8
C-H	[c]1c(C2CC2)ccnc1Cc1ccccc1 + [H] (hydrogen atom)	470.5
C-H	c1ccc(Cc2cc([C]3CC3)ccn2)cc1 + [H] (hydrogen atom)	413.6
C-H	[CH]1CC1c1ccnc(Cc2ccccc2)c1 + [H] (hydrogen atom)	453.7
C-H	[c]1cnc(Cc2ccccc2)cc1C1CC1 + [H] (hydrogen atom)	472.8
C-H	[c]1cc(C2CC2)cc(Cc2ccccc2)n1 + [H] (hydrogen atom)	448.9

## c1ccc(Cc2ccnc(C3CC3)c2)cc1

bond	radicals formed	bond dissociation enthalpy (kJ/mol)
C-C	[c]1ccccc1 (phenyl radical) + [CH2]c1ccnc(C2CC2)c1	382.7
C-C	[CH2]c1ccccc1 (benzyl radical) + [c]1ccnc(C2CC2)c1	378.2
C-C	[c]1cc(Cc2ccccc2)ccn1 + [CH]1CC1	463.1
C-H	[c]1ccc(Cc2ccnc(C3CC3)c2)cc1 + [H] (hydrogen atom)	472.5
C-H	[c]1cccc(Cc2ccnc(C3CC3)c2)c1 + [H] (hydrogen atom)	470.8
C-H	[c]1ccccc1Cc1ccnc(C2CC2)c1 + [H] (hydrogen atom)	470.9
C-H	[CH](c1ccccc1)c1ccnc(C2CC2)c1 + [H] (hydrogen atom)	348.9
C-H	[c]1cnc(C2CC2)cc1Cc1ccccc1 + [H] (hydrogen atom)	475.9
C-H	[c]1cc(Cc2ccccc2)cc(C2CC2)n1 + [H] (hydrogen atom)	446.7
C-H	c1ccc(Cc2ccnc([C]3CC3)c2)cc1 + [H] (hydrogen atom)	423.5
C-H	[CH]1CC1c1cc(Cc2ccccc2)ccn1 + [H] (hydrogen atom)	455.5
C-H	[c]1c(Cc2ccccc2)ccnc1C1CC1 + [H] (hydrogen atom)	472.6

## C#Cc1cc(-c2ccccc2)cc(C#C)n1

bond	radicals formed	bond dissociation enthalpy (kJ/mol)
C-C	[C]#C + C#Cc1cc(-c2ccccc2)c[c]n1	556.8
C-C	C#Cc1c[c]cc(C#C)n1 + [c]1ccccc1 (phenyl radical)	496.0
C-H	[C]#Cc1cc(-c2ccccc2)cc(C#C)n1 + [H] (hydrogen atom)	555.7
C-H	C#Cc1[c]c(-c2ccccc2)cc(C#C)n1 + [H] (hydrogen atom)	477.5
C-H	C#Cc1cc(-c2[c]cccc2)cc(C#C)n1 + [H] (hydrogen atom)	471.6
C-H	C#Cc1cc(-c2c[c]ccc2)cc(C#C)n1 + [H] (hydrogen atom)	472.3
C-H	C#Cc1cc(-c2cc[c]cc2)cc(C#C)n1 + [H] (hydrogen atom)	473.2

## C#Cc1cc(Br)cc(SC)n1

bond	radicals formed	bond dissociation enthalpy (kJ/mol)
C-C	[C]#C + CSc1cc(Br)c[c]n1	558.2
C-Br	C#Cc1c[c]cc(SC)n1 + [Br] (bromine atom)	339.6
C-S	C#Cc1cc(Br)c[c]n1 + C[S]	355.5
C-S	C#Cc1cc(Br)cc([S])n1 + [CH3] (methyl radical)	315.5
C-H	[C]#Cc1cc(Br)cc(SC)n1 + [H] (hydrogen atom)	554.3
C-H	C#Cc1[c]c(Br)cc(SC)n1 + [H] (hydrogen atom)	485.5
C-H	C#Cc1cc(Br)[c]c(SC)n1 + [H] (hydrogen atom)	481.9
C-H	C#Cc1cc(Br)cc(S[CH2])n1 + [H] (hydrogen atom)	397.7